## Conformers (calculated, isolated molecules, atoms numbered as in the SMILES, hydrogens last, ±0.4 kJ/mol)

### C=Cc1ccc(CC(=O)c2ccccc2)c2n[nH]cc12

{"conformer": "1", "shape": "C1-C2-C3-C4 -177°; C5-C6-C7-C8 55°; C6-C7-C8-O9 -101°; C7-C8-C10-C11 -177°", "delta_e_kj_per_mol": 0.0}
{"conformer": "2", "shape": "C1-C2-C3-C4 -28°; C5-C6-C7-C8 55°; C6-C7-C8-O9 -103°; C7-C8-C10-C11 4°", "delta_e_kj_per_mol": 3.0}
{"conformer": "3", "shape": "C1-C2-C3-C4 24°; C5-C6-C7-C8 -57°; C6-C7-C8-O9 102°; C7-C8-C10-C11 -5°", "delta_e_kj_per_mol": 3.0}
{"conformer": "4", "shape": "C1-C2-C3-C4 -23°; C5-C6-C7-C8 57°; C6-C7-C8-O9 -102°; C7-C8-C10-C11 -177°", "delta_e_kj_per_mol": 3.1}
{"conformer": "5", "shape": "C1-C2-C3-C4 29°; C5-C6-C7-C8 56°; C6-C7-C8-O9 -100°; C7-C8-C10-C11 -178°", "delta_e_kj_per_mol": 3.1}

### C=Cc1ccc(CC(=O)c2ccccn2)c(OCC)c1

{"conformer": "1", "shape": "C1-C2-C3-C4 3°; C5-C6-C7-C8 112°; C6-C7-C8-O9 -11°; C7-C8-C10-C11 -176°; C6-C16-O17-C18 173°", "delta_e_kj_per_mol": 0.0}
{"conformer": "2", "shape": "C1-C2-C3-C4 -178°; C5-C6-C7-C8 -115°; C6-C7-C8-O9 -120°; C7-C8-C10-C11 -162°; C6-C16-O17-C18 -175°", "delta_e_kj_per_mol": 1.1}
{"conformer": "3", "shape": "C1-C2-C3-C4 -4°; C5-C6-C7-C8 -128°; C6-C7-C8-O9 -132°; C7-C8-C10-C11 -158°; C6-C16-O17-C18 -177°", "delta_e_kj_per_mol": 2.1}
{"conformer": "4", "shape": "C1-C2-C3-C4 -5°; C5-C6-C7-C8 110°; C6-C7-C8-O9 -4°; C7-C8-C10-C11 -179°; C6-C16-O17-C18 166°", "delta_e_kj_per_mol": 3.8}
{"conformer": "5", "shape": "C1-C2-C3-C4 -179°; C5-C6-C7-C8 -121°; C6-C7-C8-O9 -128°; C7-C8-C10-C11 -160°; C6-C16-O17-C18 -180°", "delta_e_kj_per_mol": 6.8}

### C=Cc1ccc(C[C@H](C)[C@H]2C[C@H](CO)C[C@@H]2C(N)=O)s1

{"conformer": "1", "shape": "C1-C2-C3-C4 179°; C5-C6-C7-C8 -119°; C6-C7-C8-C9 178°; C7-C8-C10-C11 64°; C11-C12-C13-O14 -66°; hydrogen bond N18-H···O14 2.10 Å", "delta_e_kj_per_mol": 0.0}
{"conformer": "2", "shape": "C1-C2-C3-C4 -9°; C5-C6-C7-C8 -111°; C6-C7-C8-C9 175°; C7-C8-C10-C11 65°; C11-C12-C13-O14 -64°; hydrogen bond N18-H···O14 2.11 Å", "delta_e_kj_per_mol": 0.3}
{"conformer": "3", "shape": "C1-C2-C3-C4 5°; C5-C6-C7-C8 -66°; C6-C7-C8-C9 -61°; C7-C8-C10-C11 178°; C11-C12-C13-O14 -46°; hydrogen bond O14-H···O19 1.86 Å", "delta_e_kj_per_mol": 1.2}
{"conformer": "4", "shape": "C1-C2-C3-C4 2°; C5-C6-C7-C8 122°; C6-C7-C8-C9 70°; C7-C8-C10-C11 177°; C11-C12-C13-O14 -60°; hydrogen bond N18-H···O14 1.98 Å", "delta_e_kj_per_mol": 4.0}
{"conformer": "5", "shape": "C1-C2-C3-C4 -5°; C5-C6-C7-C8 113°; C6-C7-C8-C9 -62°; C7-C8-C10-C11 178°; C11-C12-C13-O14 179°", "delta_e_kj_per_mol": 7.5}